## Computed deprotonation enthalpies of C=Cc1ccnc(C(=O)O)c1 (isolated molecules, 298.15 K, from a machine-learned potential, ±0.02 eV)

| ion formed | atom | deprotonation enthalpy (eV) |
| --- | --- | --- |
| C=Cc1ccnc(C(=O)[O-])c1 | O | 14.925 |